Electron affinities of radicals (calculated, gas phase, 298.15 K, machine-learned potential, ±0.5 kcal/mol):

radical: anion | electron affinity (kcal/mol)
- O=C(F)[CH]B(O)O: O=C(F)[CH-]B(O)O | 68.4
- [O]B(O)CC(=O)F: O=C(F)CB([O-])O | 81.4
- C=CC(=C)C[NH]: C=CC(=C)C[NH-] | 22.1
- [O]N=Cc1cnncc1C(F)(F)F: [O-]N=Cc1cnncc1C(F)(F)F | 66.5
- [CH2]C(=O)Oc1cncc(C=C)c1: C=Cc1cncc(OC([CH2-])=O)c1 | 54.8
- [O]C(=O)C(C(=O)O)C1CCC1: O=C([O-])C(C(=O)O)C1CCC1 | 104.3
- O=C(O)[C](C(=O)O)C1CCC1: O=C(O)[C-](C(=O)O)C1CCC1 | 71.7
- [C]#CCOC(=O)C(O)S(C)(=O)=O: [C-]#CCOC(=O)C(O)S(C)(=O)=O | 88.9
- C#CCOC(=O)[C](O)S(C)(=O)=O: C#CCOC(=O)[C-](O)S(C)(=O)=O | 58.7
- C#CCOC(=O)C(O)S([CH2])(=O)=O: C#CCOC(=O)C(O)S([CH2-])(=O)=O | 64.8
- [NH]Nc1ccnc(C(=O)O)c1: [NH-]Nc1ccnc(C(=O)O)c1 | 36.5
- N[N]c1ccnc(C(=O)O)c1: N[N-]c1ccnc(C(=O)O)c1 | 53.4
- NNc1ccnc(C([O])=O)c1: NNc1ccnc(C(=O)[O-])c1 | 81.7
- CN(C)c1coc(C[NH])n1: CN(C)c1coc(C[NH-])n1 | 24.9
- CC(C)CN=C[CH]C(N)=O: CC(C)CN=C[CH-]C(N)=O | 50.7
- CC(C)CN=CCC([NH])=O: CC(C)CN=CCC([NH-])=O | 70.9
- [C]#CC(C)CCc1ccccc1: [C-]#CC(C)CCc1ccccc1 | 71.3